## Deprotonation enthalpies, calculated (gas phase, 298.15 K, ±0.5 kcal/mol)

### [N-]=[N+]=NCC(=O)NCS

ion formed: atom | deprotonation enthalpy (kcal/mol)
- [N-]=[N+]=NCC(=O)NC[S-]: S | 340.0
- [N-]=[N+]=NCC(=O)[N-]CS: N | 343.0
- [N-]=[N+]=N[CH-]C(=O)NCS: C | 354.7

### C=C(C)CC(=O)NO

- C=C(C)CC(=O)[N-]O: N | 341.4
- C=C(C)[CH-]C(=O)NO: C | 352.0
- C=C(C)CC(=O)N[O-]: O | 352.8

### CC#CCC(=O)NO

- CC#CCC(=O)[N-]O: N | 343.2
- CC#C[CH-]C(=O)NO: C | 351.0
- CC#CCC(=O)N[O-]: O | 354.2